Calculated tautomeric equilibria (gas phase, 298.15 K, ±1.4 to 3 kJ/mol)

| tautomer A | tautomer B | ΔH (A to B) (kJ/mol) | ΔG (A to B) (kJ/mol) | B at equilibrium (%) |
| --- | --- | --- | --- | --- |
| OC(Oc1cncnc1)=C1CCNC1 | O=C(Oc1cncnc1)C1CCNC1 | -96.5 | -95.8 | >99 |
| C=CCC(O)=CCl | C=CCC(=O)CCl | -24.7 | -26.9 | >99 |
| CC=CC(O)=CCl | C=CCC(=O)CCl | -2.1 | -4.7 | 87 |
| CC=CC(=O)CCl | C=CCC(=O)CCl | 18.2 | 19.3 | <1 |
| C=CC=C(O)CCl | C=CCC(=O)CCl | -14.2 | -16.7 | >99 |
| CC(=O)OCOC(O)=Cc1ccccc1 | CC(=O)OCOC(=O)Cc1ccccc1 | -88.7 | -89.7 | >99 |
| C=C(O)OCOC(=O)Cc1ccccc1 | CC(=O)OCOC(=O)Cc1ccccc1 | -112.3 | -112.4 | >99 |
| C=C(O)OCOC(O)=Cc1ccccc1 | CC(=O)OCOC(=O)Cc1ccccc1 | -202.9 | -203.0 | >99 |
| CSC1C=C(O)N(C(C)=O)CC1 | CSC1CCN(C(C)=O)C(=O)C1 | -55.4 | -57.9 | >99 |
| C=C(O)N1CCC(SC)CC1=O | CSC1CCN(C(C)=O)C(=O)C1 | -70.2 | -72.9 | >99 |
| C=C(O)N1CCC(SC)C=C1O | CSC1CCN(C(C)=O)C(=O)C1 | -165.3 | -167.9 | >99 |
| C=C(O)CC#CCS | CC(=O)CC#CCS | -46.8 | -49.3 | >99 |
| CC(O)=CC#CCS | CC(=O)CC#CCS | -10.2 | -12.9 | >99 |
| CC=C1C=NC(S)=N1 | C=Cc1c[nH]c(S)n1 | -25.2 | -26.6 | >99 |
| C=Cc1cnc(S)[nH]1 | C=Cc1c[nH]c(S)n1 | -0.3 | 0.1 | 49 |
| C=Cc1c[nH]c(=S)[nH]1 | C=Cc1c[nH]c(S)n1 | 27.2 | 23.6 | <1 |
| CCC1=NC(=S)N=C1 | C=Cc1c[nH]c(S)n1 | -62.8 | -64.0 | >99 |
| N=C(C(O)OCN)C(F)(F)F | NCOC(=O)C(N)C(F)(F)F | -98.9 | -99.8 | >99 |
| NCOC(O)=C(N)C(F)(F)F | NCOC(=O)C(N)C(F)(F)F | -81.2 | -83.6 | >99 |
| COc1ccc(OC(=O)C=C(O)O)cc1 | COc1ccc(OC(=O)CC(=O)O)cc1 | -30.2 | -34.1 | >99 |
| COc1ccc(OC(O)=CC(=O)O)cc1 | COc1ccc(OC(=O)CC(=O)O)cc1 | -32.5 | -36.6 | >99 |
| CN(CCl)C(O)=CC=O | CN(CCl)C(=O)CC=O | -3.2 | -10.1 | 98 |
| CN(CCl)C(=O)C=CO | CN(CCl)C(=O)CC=O | 15.0 | 9.4 | 2 |
| FC(F)(F)c1ncc(C2CC2)[nH]1 | FC(F)(F)c1nc(C2CC2)c[nH]1 | 1.8 | 1.8 | 33 |
| CCC=C(O)OC(C)CCc1ccccc1 | CCCC(=O)OC(C)CCc1ccccc1 | -109.2 | -107.2 | >99 |
| CC(=O)OC1CC=C(O)C(CN)C1 | CC(=O)OC1CCC(=O)C(CN)C1 | -33.3 | -33.9 | >99 |
| CC(=O)OC1CCC(O)=C(CN)C1 | CC(=O)OC1CCC(=O)C(CN)C1 | -25.5 | -24.9 | >99 |
| C=C(O)OC1CCC(O)=C(CN)C1 | CC(=O)OC1CCC(=O)C(CN)C1 | -136.1 | -138.5 | >99 |
| C=C(O)OC1CC=C(O)C(CN)C1 | CC(=O)OC1CCC(=O)C(CN)C1 | -158.4 | -160.3 | >99 |